# Calculated geometry (isolated molecules, Å, at the energy minimum)

## COC[C@@H]1CC[C@H](c2ccc(OC)cc2)C1, C14H20O2

36
C14H20O2
H -3.780 2.884 -1.307
H 0.847 -1.521 -1.529
C 1.025 -0.521 0.328
H 4.808 0.481 4.885
C -1.097 -1.586 -0.641
H -1.169 -0.205 -3.615
H -2.256 1.857 -2.838
C 1.208 0.618 2.462
H -3.412 0.536 -3.099
H 0.606 0.718 -2.365
O 3.150 0.535 3.759
C -0.204 0.345 -1.738
H 4.085 -1.029 1.724
H -1.430 -2.289 -2.649
C 4.475 0.077 3.935
H -4.344 1.896 0.060
C 3.078 -0.652 1.632
H 4.516 -1.013 3.968
H -4.932 1.559 -1.583
C -2.574 0.871 -2.474
C 2.324 -0.977 0.501
H 5.128 0.439 3.138
H -0.957 -2.606 -0.283
C 2.515 0.150 2.617
H 0.787 1.241 3.239
H 2.772 -1.602 -0.261
O -2.998 0.974 -1.130
C -4.068 1.876 -0.991
C 0.480 0.286 1.335
H -1.667 -1.035 0.109
C -1.806 -1.505 -1.990
H -0.530 0.662 1.233
H -2.885 -1.631 -1.906
C -1.428 -0.117 -2.558
H -0.499 1.151 -1.066
C 0.232 -0.869 -0.901

Rotational constants (GHz): 1.246, 0.223, 0.202

## COC[C@@H]1CC[C@@H](c2ccncc2)C1, C12H17NO

31
C12H17NO
H -4.276 -0.946 -2.621
O 2.511 0.004 1.042
C 2.661 1.018 0.069
C 0.472 0.244 -0.965
H 4.267 0.415 2.061
H 0.871 1.797 1.669
C 3.755 -0.410 1.556
H 4.405 -0.789 0.761
C -1.761 -0.849 -0.354
H -3.476 -3.694 0.315
H 3.268 0.639 -0.764
C -0.589 -0.033 0.108
N -3.976 -2.390 -1.191
C 0.428 2.051 0.706
H 3.564 -1.205 2.271
C -3.203 -2.765 -0.170
H 1.453 2.167 -1.217
H -1.506 1.384 1.515
H -1.546 1.878 -0.177
H -2.366 0.461 -1.964
H 1.091 -0.630 -1.162
C 1.291 1.436 -0.423
H 0.374 3.137 0.640
H -0.102 -0.557 0.933
C -2.104 -2.040 0.277
H -1.521 -2.404 1.112
C -2.567 -0.454 -1.422
H 3.188 1.877 0.505
H -0.022 0.519 -1.898
C -0.940 1.381 0.584
C -3.644 -1.245 -1.795

Rotational constants (GHz): 1.544, 0.336, 0.305

## COc1ccc([C@@H]2CC[C@@H](Br)C2)cc1, C12H15BrO

29
C12H15BrO
H 1.029 3.095 -0.781
H 2.256 -0.446 -1.988
C 0.429 2.283 -2.699
C 0.195 0.084 0.178
C 0.425 2.275 -1.164
H 0.534 -0.410 -2.371
H 1.525 0.991 -4.113
C 1.538 1.316 -3.079
H -1.540 0.118 -1.100
C 0.684 -0.400 1.382
H -2.924 -1.283 0.386
C -1.122 -0.246 -0.169
C -1.394 -1.513 1.861
O -2.242 -2.278 2.600
H 0.553 3.271 -3.134
H -0.506 1.862 -3.082
H -0.865 -3.430 3.640
C -0.092 -1.195 2.228
C -1.736 -2.796 3.814
C 1.386 0.202 -2.061
H -2.536 -3.390 4.243
C 1.054 0.918 -0.735
C -1.908 -1.030 0.654
H 1.991 1.120 -0.217
H -0.580 2.394 -0.764
H -1.467 -1.994 4.504
H 1.697 -0.158 1.677
Br 3.285 2.190 -2.864
H 0.329 -1.549 3.156

Rotational constants (GHz): 1.916, 0.177, 0.169

## COc1ccc([C@@H]2CC[C@H](Br)C2)cc1, C12H15BrO

29
C12H15BrO
C -1.311 -2.123 0.463
C -2.915 -3.339 2.392
H -1.675 -3.112 0.233
C -0.344 0.428 0.995
O -2.397 -2.049 2.641
H 0.023 1.424 1.213
Br 1.428 3.910 0.092
H 0.913 -0.112 -2.117
C 2.733 1.991 -1.576
H 3.623 2.494 -1.206
H -0.522 2.247 -1.070
H 2.920 1.677 -2.608
H -3.499 -3.602 3.268
C 0.317 1.916 -1.677
H 2.929 -0.078 -0.865
C -0.510 -1.454 -0.466
H 1.507 3.650 -2.351
H 2.279 1.061 0.312
C -1.625 -1.500 1.664
H -0.028 1.876 -2.711
C 2.288 0.794 -0.745
H -2.114 -4.068 2.257
C 0.851 0.525 -1.232
C -0.016 -0.180 -0.224
C -1.135 -0.218 1.927
C 1.501 2.882 -1.585
H -1.390 0.251 2.866
H -3.559 -3.343 1.511
H -0.273 -1.947 -1.400

Rotational constants (GHz): 1.250, 0.220, 0.197

## COc1ccc([C@@H]2CC[C@H](C(C)=O)C2)cc1, C14H18O2

34
C14H18O2
C 0.185 -1.996 2.160
C -0.219 2.339 -0.181
H -1.687 4.467 -4.744
C -1.381 4.228 -3.731
H -1.261 -1.185 0.771
H 0.655 -5.299 1.171
C 1.642 -1.467 2.170
H -0.121 -2.296 3.163
O -1.210 2.826 -3.696
H -0.367 -4.832 2.547
C -0.334 0.243 -1.324
C -0.705 0.892 -2.486
C 0.345 0.246 1.109
H -0.902 0.343 -3.396
H -0.694 4.087 -1.330
H 0.465 0.994 1.899
H 1.682 -1.078 0.050
H 1.818 -0.921 3.097
H -1.323 -0.425 2.357
C 0.149 -3.220 1.266
C -0.653 -0.831 1.601
C -0.839 2.283 -2.503
H 2.534 0.153 0.987
C 1.672 -0.513 0.984
O -0.099 -3.148 0.080
H -0.032 2.915 0.717
C 0.478 -4.536 1.923
C -0.597 3.012 -1.346
C -0.080 0.959 -0.145
H 1.342 -4.439 2.579
H 2.385 -2.263 2.108
H -0.449 4.748 -3.502
H -2.155 4.549 -3.032
H -0.245 -0.837 -1.323

Rotational constants (GHz): 1.521, 0.229, 0.210

## COc1ccc([C@@H]2CC[C@H](C(F)F)C2)cc1, C13H16F2O

32
C13H16F2O
C 0.562 -0.193 1.047
C 0.502 -1.861 2.768
H -1.793 -0.008 -2.995
C 0.745 2.249 -4.973
C -1.839 -1.293 3.550
H 1.933 2.088 -2.781
C 0.630 -1.709 1.255
C 1.324 1.048 -1.008
H -0.496 1.267 2.298
H -1.527 0.097 1.488
O -0.219 1.440 -4.330
C -0.570 0.223 1.999
H 0.364 2.434 -5.972
F -1.764 -2.098 4.645
C 0.377 0.253 -0.377
H 1.498 0.237 1.418
C -0.921 0.282 -2.427
C -0.481 -0.748 3.197
H 1.470 -1.685 3.239
H 2.207 1.355 -0.462
H 1.544 -2.144 0.853
H -0.123 -0.238 4.090
F -2.326 -2.065 2.535
H -2.579 -0.520 3.756
H 0.874 3.199 -4.452
H 0.165 -2.849 3.075
C -0.751 -0.125 -1.116
H -0.218 -2.182 0.755
C 0.042 1.086 -3.042
H -1.510 -0.749 -0.661
H 1.708 1.740 -5.039
C 1.172 1.469 -2.332

Rotational constants (GHz): 1.718, 0.199, 0.189